**Reaction thermochemistry (computed, gas phase, 298.15 K, ±0.5 kcal/mol)**

reaction	type	heat of reaction (kcal/mol)
C=CCB(O)O + Br ⇌ OB(O)CCCBr	addition of hydrogen bromide to the C=C bond	-15.8
C=CCB(O)O + Br ⇌ CC(Br)CB(O)O	addition of hydrogen bromide to the C=C bond	-19.4
C=CCC#CC + Br ⇌ CC#CCC(C)Br	addition of hydrogen bromide to the C=C bond	-20.0
C=CCC#CC + C ⇌ C=CC + CC#CC	exchange of groups with methane	1.6
C=CCC(C)(C)C + Cl ⇌ CC(C)(C)CCCCl	addition of hydrogen chloride to the C=C bond	-14.2
C=CCC(C)(C)C + Br ⇌ CC(Br)CC(C)(C)C	addition of hydrogen bromide to the C=C bond	-17.2
C=CCC(F)(F)F + [H][H] ⇌ CCCC(F)(F)F	hydrogenation of the C=C bond	-31.4
C=CCC(F)(F)F + C ⇌ C=C + CCC(F)(F)F	exchange of groups with methane	3.6